Calculated geometry (isolated molecules, Å, at the energy minimum)

CC(=O)C/C=C\[C@@H]1C[C@@H]1CCl, C9H13ClO:

24
CC(=O)C/C=C\[C@@H]1C[C@@H]1CCl
H -2.490 -2.614 -0.766
H 2.201 3.465 -0.213
H 2.403 1.349 1.175
H -1.765 -0.164 -1.649
C -0.472 -2.474 -0.052
H 0.510 -0.157 1.427
H -2.020 -3.877 0.404
C 1.457 1.731 0.817
H -0.037 -1.811 -2.045
H 0.998 -1.121 -0.783
H -1.437 -3.925 -1.275
H 0.669 1.874 2.892
C -0.790 0.767 -0.055
C -0.022 -1.406 -1.033
C 0.274 0.796 0.976
Cl 2.268 1.716 -1.769
C -1.689 -3.275 -0.436
O 0.109 -2.652 0.996
C -0.940 -0.214 -0.951
H -1.491 1.594 -0.077
C 1.555 2.609 -0.384
C 0.408 2.010 1.854
H -0.278 2.824 1.658
H 0.578 2.954 -0.713

Rotational constants (GHz): 1.480, 0.519, 0.450

CC(=O)C/C=C\[C@@H]1C[C@H]1CCl, C9H13ClO:

24
CC(=O)C/C=C\[C@@H]1C[C@H]1CCl
C 0.642 0.232 2.622
H -0.109 -0.238 1.987
O 0.766 2.576 3.053
H -1.041 -0.139 -3.197
C -0.380 -0.710 -2.562
H 0.440 -1.194 -3.071
C -0.431 -2.735 -0.983
C -0.979 -1.404 -1.375
H 0.358 0.152 3.667
H 0.630 -2.805 -1.209
C 0.821 1.677 2.244
C -0.776 1.075 -0.758
C -0.124 -0.179 -1.170
C -0.282 2.006 0.065
H -0.897 2.870 0.286
H -2.041 -1.276 -1.215
H 0.860 -0.376 -0.768
H 1.539 2.931 0.691
H 1.579 -0.302 2.455
H 1.691 1.199 0.337
H -0.955 -3.552 -1.470
Cl -0.596 -3.013 0.782
H -1.763 1.242 -1.177
C 1.045 1.964 0.766

Rotational constants (GHz): 1.270, 0.540, 0.401

C[S@@](=O)COC(=O)/C=C\CF, C6H9FO3S:

20
C[S@@](=O)COC(=O)/C=C\CF
C -0.183 0.321 -2.087
C -0.109 -1.546 2.299
H 2.013 -1.619 1.970
S 0.628 1.950 -1.928
H -0.946 0.375 -2.860
C -0.881 2.885 -1.653
C 1.191 -2.279 2.239
H -1.496 2.855 -2.551
H -0.602 -1.581 3.262
H -0.574 3.905 -1.444
H 1.161 -3.097 1.522
F 1.449 -2.812 3.495
H -1.402 2.462 -0.798
H 0.594 -0.396 -2.339
C -0.050 -0.781 -0.022
O 0.968 -1.332 -0.352
H -1.621 -0.354 1.439
C -0.683 -0.869 1.300
O -0.797 -0.008 -0.862
O 1.341 1.921 -0.632

Rotational constants (GHz): 2.367, 0.398, 0.391

NC(=O)[C@@H]1[C@@H]2CCCN[C@@H]2[C@@H]1OC(F)(F)F, C9H13F3N2O2:

29
NC(=O)[C@@H]1[C@@H]2CCCN[C@@H]2[C@@H]1OC(F)(F)F
C 0.921 0.210 -0.755
C -0.171 -2.168 -0.973
C 0.396 -2.437 0.420
N 1.386 -0.166 0.566
H -2.347 0.211 2.469
H 2.064 -1.803 1.650
H -0.135 1.896 -1.635
O -2.679 -1.175 0.466
N -1.766 0.482 1.695
H 2.416 -1.851 -0.070
H -1.164 -2.603 -1.074
C -1.964 -0.193 0.532
O -0.092 2.256 0.393
F 1.930 3.026 -0.125
H 0.478 -2.656 -1.705
F 0.208 4.137 -0.752
H -1.339 1.390 1.695
C -0.213 -0.689 -1.331
H 1.779 0.376 -1.407
H 0.705 0.093 1.269
C -1.268 0.300 -0.722
H -2.078 0.552 -1.405
C 0.682 3.339 0.212
H -0.253 -0.580 -2.415
C 1.645 -1.602 0.665
F 0.701 4.023 1.341
H -0.345 -2.201 1.186
H 0.625 -3.500 0.518
C -0.122 1.331 -0.704

Rotational constants (GHz): 0.918, 0.377, 0.330

NC(=O)[C@@H]1[C@@H]2CCCN[C@@H]2[C@H]1OC(F)(F)F, C9H13F3N2O2:

29
NC(=O)[C@@H]1[C@@H]2CCCN[C@@H]2[C@H]1OC(F)(F)F
H 0.436 1.072 -3.151
C -0.829 -0.470 0.472
C 1.087 0.042 2.653
H -0.931 1.568 1.415
H 0.869 0.692 3.502
F -0.055 -2.349 -2.795
C 1.110 0.859 1.353
C -1.252 -1.944 -2.357
H -0.664 -2.375 1.172
O 1.129 3.094 -0.832
H 0.364 -1.934 3.188
H 2.075 -0.384 2.822
O -1.274 -0.640 -2.053
H -1.386 1.654 -0.969
H 1.524 1.852 1.515
F -2.138 -2.168 -3.311
H 1.553 2.390 -3.190
H -1.923 -0.504 0.542
C -0.294 0.956 0.780
F -1.557 -2.719 -1.308
H -0.905 -0.725 3.040
N 0.967 1.769 -2.662
C -0.397 -0.250 -0.985
C 0.038 -1.078 2.601
C 0.635 2.136 -1.394
C -0.396 1.257 -0.735
H 0.598 -0.656 -1.159
H 1.760 0.362 0.631
N -0.148 -1.508 1.214

Rotational constants (GHz): 0.678, 0.427, 0.290

NC(=O)[C@@H]1[C@@H]2CCCN[C@H]2[C@@H]1OC(F)(F)F, C9H13F3N2O2:

29
NC(=O)[C@@H]1[C@@H]2CCCN[C@H]2[C@@H]1OC(F)(F)F
C 1.198 -0.249 0.463
H -1.266 -0.413 0.183
N 1.812 -2.100 1.888
C -2.250 1.864 -0.521
C 0.309 1.012 0.311
C 0.850 -1.178 1.608
H 0.838 1.664 -0.392
H 0.230 2.544 1.865
C -1.380 2.712 0.415
H 2.536 -2.287 1.220
H 2.275 -0.095 0.419
C -0.658 0.176 -0.516
N -1.445 0.994 -1.404
H 1.559 -2.834 2.526
H -2.936 1.265 0.096
H -2.042 3.317 1.036
H -2.853 2.520 -1.146
O -0.184 -1.107 2.244
C 1.193 -2.750 -1.754
H -2.075 0.429 -1.961
F 1.375 -2.322 -3.007
H -0.982 1.266 2.005
H 1.087 -0.278 -1.740
H -0.788 3.399 -0.194
C 0.535 -0.682 -0.892
F 2.396 -2.661 -1.152
F 0.849 -4.022 -1.795
C -0.428 1.884 1.299
O 0.247 -2.067 -1.104

Rotational constants (GHz): 0.867, 0.369, 0.292